Electron affinities of radicals, computed (isolated molecules, 298.15 K, ±2 kJ/mol)

| radical | anion | electron affinity (kJ/mol) |
| --- | --- | --- |
| Cc1csc(C[O])n1 | Cc1csc(C[O-])n1 | 236.2 |
| Cc1csc(C([O])=O)n1 | Cc1csc(C(=O)[O-])n1 | 375.6 |